# Computed electron affinities of radicals (isolated molecules, 298.15 K, ±2 kJ/mol)

radical: anion | electron affinity (kJ/mol)
COP(=O)(OC)OC1CCCC1[NH]: COP(=O)(OC)OC1CCCC1[NH-] | 136
COP(=O)(OC)C1CCCC1[S]: COP(=O)(OC)C1CCCC1[S-] | 239
COP(=O)(OC)OC1CCCC1C[O]: COP(=O)(OC)OC1CCCC1C[O-] | 242